A distorted molecule: calculated positions (bohr), displacements from the relaxed shape (bohr), forces (hartree/bohr, ±0.00018) and work on the way back, half of force times distance (hartree); atoms in the order of the SMILES, hydrogens last

**O=C(O)C1=C[C@@H]1OC(F)(F)F**

atom x y z dx dy dz Fx Fy Fz work
O1 5.928 1.906 1.829 0.039 0.037 -0.006 -0.0321 -0.0176 -0.0263 0.0009
C2 4.450 0.925 0.309 -0.026 0.016 -0.036 0.0243 0.0303 0.0418 0.0008
O3 5.176 -0.531 -1.557 -0.026 0.051 0.014 0.0308 -0.0215 -0.0186 0.0011
C4 1.675 1.266 0.362 -0.045 0.034 -0.025 -0.0087 0.0080 0.0166 -0.0001
C5 -0.282 2.230 1.592 -0.049 0.015 0.079 0.0443 -0.0489 -0.0821 0.0047
C6 -0.732 0.639 -0.843 0.000 -0.015 -0.081 0.0069 0.0091 0.0530 0.0022
O7 -1.625 -1.840 -0.420 0.016 0.034 0.013 0.0066 -0.0100 -0.0104 0.0002
C8 -4.113 -2.103 -0.182 0.037 -0.046 -0.024 -0.0060 0.0204 0.0076 0.0007
F9 -4.982 -0.832 1.856 0.008 0.006 -0.041 -0.0001 -0.0080 -0.0001 0.0000
F10 -5.424 -1.123 -2.126 -0.007 -0.027 -0.001 0.0041 -0.0090 -0.0011 -0.0001
F11 -4.615 -4.512 0.078 0.137 -0.046 0.014 -0.0057 -0.0020 -0.0016 0.0004
H12 7.051 -0.805 -1.466 0.031 -0.092 0.000 -0.0323 0.0092 0.0022 0.0009
H13 -0.919 3.355 2.991 0.122 0.047 -0.027 -0.0232 0.0306 0.0417 0.0013
H14 -1.337 1.435 -2.548 0.016 -0.003 -0.005 -0.0091 0.0093 -0.0226 0.0000

Sum of the work: 0.0129 hartree. Energy above the relaxed shape: 0.0130 hartree